# Calculated reaction enthalpies from bond strengths (gas phase, 298.15 K, bond dissociation enthalpies in kcal/mol, ±0.6 kcal/mol)

FCNc1cccc(Cc2ccccc2)c1 + S (hydrogen sulfide) -> FCS + Nc1cccc(Cc2ccccc2)c1: ΔH 5.0 kcal/mol
  broken: C-N in FCNc1cccc(Cc2ccccc2)c1 80.6, S-H in S (hydrogen sulfide) 90.9
  formed: C-S in FCS 75.8, N-H in Nc1cccc(Cc2ccccc2)c1 90.7

FCNc1cccc(Cl)c1 + [H][H] (hydrogen) -> F (hydrogen fluoride) + CNc1cccc(Cl)c1: ΔH -14.8 kcal/mol
  broken: F-C in FCNc1cccc(Cl)c1 109.1, H-H in [H][H] (hydrogen) 104.1
  formed: F-H in F (hydrogen fluoride) 136.3, C-H in CNc1cccc(Cl)c1 91.7